**Tautomers, computed (gas phase, 298.15 K, ±1.2 to 3 kJ/mol)**

tautomer A: tautomer B; ΔH (A to B) (kJ/mol); ΔG (A to B) (kJ/mol); B at equilibrium (%)
CCCC(=O)O: CCC=C(O)O; 110.0; 106.9; <1
CS(=O)(=O)CNC(=O)C(N)c1ccccc1: CS(=O)(=O)CNC(O)C(=N)c1ccccc1; 87.8; 88.0; <1
CS(=O)(=O)CNC(=O)C(N)c1ccccc1: CS(=O)(=O)CNC(O)=C(N)c1ccccc1; 101.3; 100.4; <1
CS(=O)(=O)CNC(=O)C(N)c1ccccc1: CS(=O)(=O)CN=C(O)C(N)c1ccccc1; 63.3; 61.9; <1
O=CCCC(=O)Oc1ccccc1: O=C(CC=CO)Oc1ccccc1; 37.8; 37.7; <1
O=CCCC(=O)Oc1ccccc1: OC=CC=C(O)Oc1ccccc1; 120.9; 123.1; <1
O=CCCC(=O)Oc1ccccc1: O=CCC=C(O)Oc1ccccc1; 97.4; 98.4; <1
CN(C)CC=CC(=O)CS(C)(=O)=O: CN(C)CC=CC(O)=CS(C)(=O)=O; 10.9; 11.8; <1